**Bond dissociation enthalpies of CCc1cccc2cc(CO)[nH]c12 (computed, isolated molecules, 298.15 K, ±0.6 kcal/mol)**

bond: radicals formed; bond dissociation enthalpy (kcal/mol)
C-C: [CH3] + [CH2]c1cccc2cc(CO)[nH]c12; 76.5
C-C: [CH2]C + OCc1cc2ccc[c]c2[nH]1; 103.5
C-C: CCc1cccc2c[c][nH]c12 + [CH2]O; 107.8
C-O: [CH2]c1cc2cccc(CC)c2[nH]1 + [OH]; 79.2
C-H: [CH2]Cc1cccc2cc(CO)[nH]c12 + [H]; 100.8
C-H: C[CH]c1cccc2cc(CO)[nH]c12 + [H]; 86.7
C-H: CCc1[c]ccc2cc(CO)[nH]c12 + [H]; 112.9
C-H: CCc1c[c]cc2cc(CO)[nH]c12 + [H]; 112.9
C-H: CCc1cc[c]c2cc(CO)[nH]c12 + [H]; 113.2
C-H: CCc1cccc2[c]c(CO)[nH]c12 + [H]; 119.7
C-H: CCc1cccc2cc([CH]O)[nH]c12 + [H]; 82.6
O-H: CCc1cccc2cc(C[O])[nH]c12 + [H]; 105.4
N-H: CCc1cccc2c1[N]C(CO)=C2 + [H]; 91.3